**Computed conformers of C#CC[C@H](CO)CCC(C)=O (isolated molecules, atoms numbered as in the SMILES, hydrogens last, machine-learned potential, ±0.1 kcal/mol)**

conformer	shape	ΔE (kcal/mol)
1	C2-C3-C4-C5 59°; C3-C4-C5-O6 -80°; C4-C5-O6-H18 58°; C3-C4-C7-C8 175°; C4-C7-C8-C9 63°	0.00
2	C2-C3-C4-C5 -172°; C3-C4-C5-O6 -54°; C4-C5-O6-H18 -169°; C3-C4-C7-C8 66°; C4-C7-C8-C9 82°	0.66
3	C2-C3-C4-C5 -48°; C3-C4-C5-O6 -51°; C4-C5-O6-H18 84°; C3-C4-C7-C8 71°; C4-C7-C8-C9 82°	0.88
4	C2-C3-C4-C5 69°; C3-C4-C5-O6 177°; C4-C5-O6-H18 -53°; C3-C4-C7-C8 -61°; C4-C7-C8-C9 -66°	1.41
5	C2-C3-C4-C5 55°; C3-C4-C5-O6 53°; C4-C5-O6-H18 -80°; C3-C4-C7-C8 -166°; C4-C7-C8-C9 71°	1.43